## Bond dissociation enthalpy by substituent, computed (gas phase, 298.15 K, from a machine-learned potential, ±0.02 eV)

substituent: molecule | product | bond dissociation enthalpy (eV)
vinyl: C=Cc1ccc(C(=O)N=[N+]=[N-])cc1 | C=Cc1[c]cc(C(=O)N=[N+]=[N-])cc1 + [H] | 4.880
phenyl: [N-]=[N+]=NC(=O)c1ccc(-c2ccccc2)cc1 | [N-]=[N+]=NC(=O)c1c[c]c(-c2ccccc2)cc1 + [H] | 4.897
methyl: Cc1ccc(C(=O)N=[N+]=[N-])cc1 | Cc1[c]cc(C(=O)N=[N+]=[N-])cc1 + [H] | 4.900
H: azidocarbonylbenzene ([N-]=[N+]=NC(=O)c1ccccc1) | [N-]=[N+]=NC(=O)c1c[c]ccc1 + [H] | 4.906
acetamido: CC(=O)Nc1ccc(C(=O)N=[N+]=[N-])cc1 | CC(=O)Nc1[c]cc(C(=O)N=[N+]=[N-])cc1 + [H] | 4.914
hydroxy: [N-]=[N+]=NC(=O)c1ccc(O)cc1 | [N-]=[N+]=NC(=O)c1c[c]c(O)cc1 + [H] | 4.932
formyl: [N-]=[N+]=NC(=O)c1ccc(C=O)cc1 | [N-]=[N+]=NC(=O)c1c[c]c(C=O)cc1 + [H] | 4.933
acetoxy: CC(=O)Oc1ccc(C(=O)N=[N+]=[N-])cc1 | CC(=O)Oc1[c]cc(C(=O)N=[N+]=[N-])cc1 + [H] | 4.993